**Geometry (calculated, isolated molecules, Å, at the energy minimum)**

40
C17H22O
H 3.11 3.43 2.29
H -3.63 -0.00 2.05
H 1.15 2.83 -3.29
C 0.90 2.23 -2.43
C -3.00 -0.49 1.35
H -2.69 -4.92 -0.05
C 0.57 2.48 2.25
H -0.16 1.67 2.34
C 2.73 3.25 1.29
H -1.40 -4.16 0.87
C -0.30 0.40 -1.44
H 3.26 0.56 1.23
H 3.57 3.03 0.64
C -2.00 -3.07 -0.90
C -2.30 -3.96 0.29
C -1.25 -0.73 -1.61
C -1.00 -3.75 -1.83
H 2.15 3.37 -1.13
C -2.29 -1.06 0.55
C 1.47 2.53 -1.19
H 0.05 3.36 1.88
H -1.39 -4.71 -2.16
C 1.73 2.10 1.32
H -3.04 -3.51 0.95
H -2.92 -2.87 -1.45
H 2.86 1.09 2.87
C 2.44 0.86 1.88
H -0.44 0.93 -3.50
O -1.87 -0.88 -2.64
H 1.76 0.02 2.00
C -1.44 -1.71 -0.44
H -0.46 -1.89 0.02
C 0.02 1.18 -2.56
H -0.80 -3.15 -2.72
H 2.26 4.17 0.94
C 1.16 1.78 -0.06
H 0.02 0.13 0.66
H 0.95 2.70 3.25
H -0.06 -3.94 -1.31
C 0.28 0.71 -0.21
SMILES: C#C[C@H](C(=O)c1cccc(C(C)(C)C)c1)C(C)C

46
C17H22N2O4S
C -4.99 1.31 1.55
H 3.53 1.45 1.69
H -0.31 0.24 -2.92
H -3.47 1.12 0.04
C -1.20 -0.39 -0.01
H 4.03 0.42 -0.30
C 3.15 -1.33 -1.14
H 3.02 -3.12 0.06
C 0.68 0.11 -2.49
H 2.17 -2.86 -2.28
C 1.98 0.86 -0.35
C 0.83 1.11 -1.34
H -0.27 -0.95 -0.07
C -1.62 -0.43 1.47
N -5.44 1.04 2.77
C -3.41 -0.19 3.17
O -1.68 1.85 -1.40
H 3.01 3.14 1.75
H 2.63 -1.44 -3.22
S -0.72 1.33 -0.46
H 0.98 2.11 -1.75
H -5.63 1.91 0.93
C 2.70 2.14 1.50
C -2.96 0.09 1.88
C 3.20 0.19 -0.97
O 2.34 2.14 0.13
H 1.79 -1.93 0.45
C -2.94 -1.47 -1.69
C -2.16 -0.96 -0.93
H 3.45 -1.68 0.98
O -0.85 -0.90 2.27
N 0.86 -1.27 -2.07
C 2.21 -1.77 -2.26
H -3.65 -1.91 -2.35
C -3.77 0.86 1.05
H 4.16 -1.64 -1.45
C 2.83 -2.06 0.17
H 3.44 0.67 -1.92
C -4.65 0.30 3.56
H 1.61 0.26 0.49
H 1.84 1.85 2.11
H -2.80 -0.78 3.84
H 0.20 -1.86 -2.57
H 1.41 0.39 -3.26
H -5.03 0.09 4.55
O -0.49 2.00 0.78
SMILES: C#C[C@H](C(=O)c1ccncc1)S(=O)(=O)[C@@H]1CNC[C@H](C)C[C@H]1OC

42
C15H20N4O2S
C 0.96 -0.88 0.32
H 3.02 0.84 4.09
H 1.85 -2.24 2.07
H 0.68 -2.06 -1.47
H -0.77 1.15 2.49
H 1.69 -0.66 -1.67
H -3.76 -0.94 -1.25
C -0.41 -0.26 -1.88
H -3.20 -1.59 1.13
H -1.16 -2.90 1.52
H 2.65 0.37 -0.03
C -0.40 -0.94 1.05
H -2.24 -0.60 -2.90
C 0.76 -1.00 -1.21
C -2.61 -1.92 0.26
N 0.86 3.48 -1.51
H -3.07 -2.86 -0.07
C 2.65 0.74 3.10
C -2.75 -0.88 -0.85
C 1.46 2.36 -1.03
H 1.29 4.60 -3.29
C 1.02 1.70 0.20
H -0.07 -0.02 -2.88
C -1.76 -1.01 -2.01
H 0.09 3.97 -1.07
C 1.52 3.77 -2.66
O 0.07 -1.74 3.28
H -0.67 -2.73 -0.14
N 2.46 2.88 -2.88
S 2.04 -2.29 0.74
N 2.43 1.99 -1.84
C 2.23 0.59 1.98
C -1.18 -2.21 0.68
N -0.80 0.34 3.08
O 0.08 2.17 0.81
H -1.57 -2.06 -2.24
H -0.61 0.70 -1.40
H -0.62 0.49 4.06
H -0.96 -0.08 0.70
C 1.77 0.44 0.61
H -2.67 0.13 -0.44
C -0.32 -0.83 2.57
SMILES: C#C[C@H](C(=O)c1nnc[nH]1)[C@]1(S)CCCCCC[C@H]1C(N)=O

42
C15H20N4O2S
H -0.16 2.29 -2.87
O -1.95 0.19 1.28
H 2.01 -2.57 0.58
N 0.22 1.73 4.87
H -0.44 0.99 -0.57
N 2.60 1.44 0.61
C 0.59 0.64 -0.59
H -0.59 -2.62 -0.32
C -1.26 0.47 -2.97
N 0.41 0.82 3.86
H -2.42 2.01 3.14
C -0.55 -1.65 -0.83
C -0.95 2.29 4.67
C 0.06 1.24 -3.03
H 0.69 -1.83 -2.59
H -1.74 0.63 -2.00
H -1.52 -1.18 -0.63
H -0.35 -4.18 2.94
H 1.16 -0.42 1.93
C -0.37 -1.90 -2.33
C 1.14 0.81 -2.03
H 1.63 -0.10 -2.36
C 0.03 -2.15 2.01
C -0.66 0.86 3.10
H -1.94 0.93 -3.69
N -1.55 1.76 3.57
H 1.92 1.58 -2.02
H -0.86 -1.17 -4.29
C 0.53 -0.83 -0.10
O 0.63 2.49 0.92
H -1.39 3.05 5.28
H 3.00 2.00 1.34
C -0.17 -3.23 2.50
C -1.21 -1.02 -3.27
H -0.63 -2.93 -2.54
S 2.18 -1.63 -0.35
C -0.89 0.08 1.87
H -2.24 -1.39 -3.24
C 1.27 1.59 0.39
H 3.05 0.58 0.36
C 0.27 -0.82 1.44
H 0.48 1.16 -4.04
SMILES: C#C[C@H](C(=O)c1nnc[nH]1)[C@@]1(S)CCCCCC[C@@H]1C(N)=O

43
C15H25NO2
H -1.73 1.03 0.25
C 0.00 -1.95 0.54
H 2.96 2.10 1.46
H -1.44 -2.76 -0.85
H -1.30 0.20 1.74
C -0.17 -0.46 0.07
C 1.10 1.93 0.33
C 0.63 2.33 -1.06
C -1.26 -2.75 0.23
H -0.42 2.09 -1.23
C 1.07 0.37 0.54
H 1.19 -2.85 -1.05
H -1.10 -3.78 0.55
H -3.19 -2.79 0.88
H 1.90 -0.01 -0.06
N -2.38 -2.20 0.99
C -1.30 -0.16 -3.45
C -0.14 -0.45 -1.45
H 3.18 1.86 -0.28
H 0.59 2.43 2.39
H 0.06 -1.89 1.62
H -2.31 0.09 -3.76
O 0.85 -0.68 -2.11
C 1.40 0.07 1.94
H 2.15 -2.13 0.23
H -0.60 0.59 -3.81
C 2.57 2.35 0.47
H 2.65 3.43 0.34
H 1.31 -3.64 0.53
H -1.01 -1.14 -3.84
C 1.23 -2.68 0.02
C 0.29 2.70 1.37
H 1.22 1.84 -1.84
O -1.32 -0.18 -2.02
C 1.67 -0.16 3.09
H -0.78 2.54 1.28
H -3.02 -0.85 -0.53
C -1.48 0.06 0.68
H -3.51 -0.46 1.12
H 0.74 3.41 -1.18
C -2.69 -0.85 0.52
H 1.91 -0.37 4.11
H 0.48 3.77 1.24
SMILES: C#C[C@H](C(C)(C)C)[C@]1(C(=O)OC)CCNC[C@H]1C

43
C15H25NO2
H -0.44 -2.04 1.75
O -1.67 -1.47 -0.31
H -1.46 0.37 3.44
H -0.08 -1.71 3.44
H 1.73 -0.36 -1.78
H 0.75 0.41 4.23
H 0.96 1.49 0.83
H 1.24 -1.92 2.28
C 3.29 -0.64 0.63
H -2.59 1.88 -2.09
H 0.88 0.52 -3.91
H -1.51 -3.45 0.31
H -2.30 0.14 -2.19
H 2.35 1.89 -2.60
C 0.24 -1.51 2.41
O 0.34 -2.18 -0.97
C -1.19 0.52 2.39
H -1.98 -3.22 -1.38
C 0.83 0.41 0.78
H -1.92 -0.02 1.79
C 0.23 0.00 2.18
C -1.15 1.16 -0.68
H 2.40 1.84 -0.85
H -0.78 2.17 -0.51
C 2.18 -0.17 0.69
H -3.14 -2.83 -0.08
C 1.12 0.66 3.24
H -1.90 0.95 0.06
H -1.29 1.39 -4.00
C 1.00 0.45 -1.77
H 1.11 1.75 3.13
H -0.22 -0.66 -3.18
H 4.26 -1.07 0.57
H 2.15 0.32 3.16
C -1.81 1.12 -2.06
C 0.20 0.36 -3.07
N -0.83 1.38 -3.10
C 1.73 1.78 -1.71
C -0.39 -1.27 -0.65
H 1.04 2.62 -1.69
C -2.10 -2.83 -0.37
C 0.04 0.19 -0.57
H -1.27 1.59 2.18
SMILES: C#C[C@H](C(C)(C)C)[C@@]1(C(=O)OC)CCNC[C@H]1C